Calculated positions (Å), relaxed positions (Å), forces (meV/Å, ±9) and work on the way back, half of force times distance (meV), distorted molecules. Atoms in the order of the SMILES, hydrogens last

O/N=C/c1ccc(C(F)(F)F)cc1

| atom | x (Å) | y (Å) | z (Å) | x0 (Å) | y0 (Å) | z0 (Å) | Fx (meV/Å) | Fy (meV/Å) | Fz (meV/Å) | work (meV) |
| --- | --- | --- | --- | --- | --- | --- | --- | --- | --- | --- |
| O1 | 0.887 | -1.861 | -4.032 | 0.918 | -1.875 | -4.082 | 593 | -1092 | 833 | -4 |
| N2 | 0.802 | -1.575 | -2.591 | 0.725 | -1.754 | -2.706 | 1515 | -8349 | -2813 | 851 |
| C3 | 0.462 | -0.457 | -2.392 | 0.418 | -0.552 | -2.402 | -2589 | 6499 | 282 | -253 |
| C4 | -0.030 | -0.121 | -1.059 | 0.163 | -0.177 | -1.010 | 3242 | -3115 | 3614 | 489 |
| C5 | -0.016 | 1.127 | -0.611 | -0.166 | 1.147 | -0.723 | -2470 | 5699 | -1983 | 353 |
| C6 | -0.352 | 1.511 | 0.723 | -0.423 | 1.544 | 0.583 | 407 | -806 | -1144 | 52 |
| C7 | -0.317 | 0.549 | 1.720 | -0.352 | 0.610 | 1.608 | -1402 | 5622 | -2021 | 309 |
| C8 | -0.615 | 1.030 | 3.030 | -0.588 | 1.043 | 3.024 | -286 | 492 | 4777 | -15 |
| F9 | 0.492 | 1.488 | 3.669 | 0.545 | 1.460 | 3.608 | 800 | -1381 | -53 | 42 |
| F10 | -1.196 | 0.045 | 3.832 | -1.069 | 0.049 | 3.777 | 853 | 1225 | -1097 | 87 |
| F11 | -1.359 | 2.133 | 3.180 | -1.456 | 2.058 | 3.099 | -1348 | -550 | -1306 | 139 |
| C12 | -0.031 | -0.674 | 1.348 | -0.023 | -0.716 | 1.334 | -370 | -6651 | 5413 | 100 |
| C13 | 0.136 | -1.135 | 0.162 | 0.233 | -1.109 | 0.031 | 1082 | -587 | -9849 | 690 |
| H14 | 0.998 | -2.862 | -4.114 | 1.139 | -2.803 | -4.185 | -101 | 2140 | 712 | 31 |
| H15 | 0.440 | 0.272 | -3.223 | 0.342 | 0.207 | -3.176 | -340 | -94 | 504 | 32 |
| H16 | -0.123 | 2.075 | -1.470 | -0.227 | 1.869 | -1.525 | 603 | -2749 | 2484 | 183 |
| H17 | -0.735 | 2.497 | 0.836 | -0.685 | 2.569 | 0.800 | 213 | 627 | 575 | 18 |
| H18 | -0.162 | -1.524 | 2.125 | 0.023 | -1.436 | 2.137 | 839 | 1606 | -790 | 144 |
| H19 | 0.540 | -2.125 | -0.305 | 0.484 | -2.134 | -0.193 | -1239 | 1465 | 1861 | 132 |

Sum of the work: 3379 meV. Energy above the relaxed shape: 3560 meV

NC/C=C/[C@H]1C[C@@H]1CC(=O)O

| atom | x (Å) | y (Å) | z (Å) | x0 (Å) | y0 (Å) | z0 (Å) | Fx (meV/Å) | Fy (meV/Å) | Fz (meV/Å) | work (meV) |
| --- | --- | --- | --- | --- | --- | --- | --- | --- | --- | --- |
| N1 | -1.827 | -3.349 | -1.294 | -1.847 | -3.281 | -1.271 | -2094 | 1214 | 3520 | 103 |
| C2 | -0.397 | -2.982 | -1.461 | -0.463 | -2.831 | -1.440 | -10659 | 10875 | 1202 | 1185 |
| C3 | -0.063 | -1.472 | -0.841 | -0.151 | -1.513 | -0.798 | -1768 | -2220 | 1038 | 146 |
| C4 | 0.190 | -0.410 | -1.605 | 0.244 | -0.430 | -1.471 | 1808 | 1194 | 20 | 38 |
| C5 | 0.559 | 0.938 | -0.891 | 0.539 | 0.882 | -0.846 | -170 | 505 | 616 | 1 |
| C6 | -0.506 | 2.182 | -0.884 | -0.443 | 2.024 | -0.961 | -2817 | -8685 | 947 | 561 |
| C7 | -0.300 | 1.364 | 0.348 | -0.217 | 1.346 | 0.361 | 7899 | 7082 | -3071 | 244 |
| C8 | 0.430 | 2.068 | 1.518 | 0.507 | 2.068 | 1.457 | 5424 | -4427 | -7796 | 447 |
| C9 | 0.942 | 1.047 | 2.395 | 1.071 | 1.118 | 2.479 | 4698 | 12301 | 2861 | 860 |
| O10 | 0.841 | 0.000 | 2.655 | 0.829 | -0.058 | 2.561 | -2981 | -13767 | 510 | 393 |
| O11 | 1.800 | 1.736 | 3.397 | 1.894 | 1.750 | 3.343 | -1828 | 4487 | -4218 | 59 |
| H12 | -2.543 | -2.539 | -1.548 | -2.477 | -2.558 | -1.595 | 2455 | -1931 | 410 | 90 |
| H13 | -2.046 | -3.433 | -0.166 | -2.049 | -3.413 | -0.289 | 803 | 138 | -3605 | 222 |
| H14 | -0.290 | -2.716 | -2.357 | -0.252 | -2.775 | -2.509 | 1477 | 635 | -7506 | 580 |
| H15 | 0.162 | -3.485 | -1.021 | 0.184 | -3.607 | -1.028 | 8691 | -8924 | 6228 | 618 |
| H16 | -0.286 | -1.376 | 0.280 | -0.268 | -1.451 | 0.281 | 645 | -14 | -1629 | 6 |
| H17 | 0.421 | -0.568 | -2.722 | 0.382 | -0.500 | -2.546 | -500 | 543 | 1761 | 183 |
| H18 | 1.708 | 1.245 | -0.804 | 1.580 | 1.183 | -0.886 | -2707 | -681 | -483 | 214 |
| H19 | -0.040 | 2.913 | -1.252 | -0.046 | 3.020 | -1.096 | 3355 | 6525 | -1521 | 220 |
| H20 | -1.351 | 1.860 | -1.476 | -1.376 | 1.826 | -1.468 | -185 | 274 | -13 | -2 |
| H21 | -0.859 | 0.703 | 0.662 | -1.007 | 0.689 | 0.696 | -6374 | -6080 | 2447 | 556 |
| H22 | -0.151 | 2.636 | 1.968 | -0.152 | 2.757 | 1.991 | -5187 | 5295 | 4322 | 373 |
| H23 | 1.287 | 2.688 | 1.036 | 1.324 | 2.673 | 1.063 | -1290 | -1042 | 1260 | 1 |
| H24 | 2.115 | 1.142 | 3.983 | 2.190 | 1.081 | 3.973 | 1304 | -3296 | 2698 | 136 |

Sum of the work: 7233 meV. Energy above the relaxed shape: 7228 meV